Computed positions (Å) and forces (kJ/mol/Å, ±0.9), a distorted molecule. Atoms in the order of the SMILES, hydrogens last

# C=C/C=C\C(=O)OCCN

Energy above the relaxed shape: 368.8 kJ/mol

atom x y z Fx Fy Fz
C1 4.589 -0.363 -0.397 159.8 412.2 -206.2
C2 3.306 -0.057 -0.400 -61.1 -686.7 211.0
C3 2.312 -1.264 0.078 151.6 795.0 -183.4
C4 1.064 -0.928 0.350 -159.2 -262.5 -30.9
C5 0.277 0.217 -0.016 -88.8 387.7 -99.6
O6 0.624 1.304 -0.525 -51.5 -300.7 130.2
O7 -1.115 0.067 0.323 753.1 -692.6 44.0
C8 -1.782 1.086 0.074 -977.3 286.1 -457.7
C9 -3.259 0.721 0.503 -91.8 -242.6 162.2
N10 -3.821 -0.401 -0.406 353.0 -170.3 103.3
H11 5.243 0.570 -0.836 -94.9 -270.8 134.5
H12 4.993 -1.306 -0.190 65.3 -97.1 30.2
H13 2.996 0.842 -0.657 -182.0 366.6 -101.4
H14 2.865 -2.049 0.341 123.1 -339.8 85.4
H15 0.450 -1.784 0.568 -48.8 -2.5 72.4
H16 -2.102 1.345 -1.055 175.3 -37.0 183.0
H17 -1.526 1.873 0.614 131.8 392.0 181.9
H18 -3.972 1.499 0.327 0.9 90.3 2.7
H19 -3.368 0.412 1.676 57.2 70.9 -250.4
H20 -4.730 -0.703 -0.132 -81.1 29.7 46.7
H21 -3.237 -1.338 -0.208 -134.5 272.1 -57.9